A distorted molecule, computed positions (Å) and forces (meV/Å, ±9). Atoms in the order of the SMILES, hydrogens last

## CS(=O)(=O)[C@H]1CC[C@H](F)C1

Energy above the relaxed shape: 286 meV

| atom | x (Å) | y (Å) | z (Å) | Fx (meV/Å) | Fy (meV/Å) | Fz (meV/Å) |
| --- | --- | --- | --- | --- | --- | --- |
| C1 | 0.900 | -2.427 | 1.165 | 1062 | 767 | 75 |
| S2 | -0.235 | -1.703 | 0.019 | -1403 | -1983 | -774 |
| O3 | 0.369 | -1.773 | -1.294 | -160 | 201 | 452 |
| O4 | -1.532 | -2.370 | 0.216 | 1697 | 1086 | -85 |
| C5 | -0.377 | -0.026 | 0.490 | 1053 | 401 | 288 |
| C6 | 0.956 | 0.764 | 0.233 | -2012 | 785 | -440 |
| C7 | 0.639 | 1.608 | -1.026 | 208 | -1523 | -725 |
| C8 | -0.830 | 1.923 | -0.842 | 554 | 431 | 902 |
| F9 | -0.906 | 2.901 | 0.185 | -115 | -276 | -369 |
| C10 | -1.447 | 0.644 | -0.331 | -1853 | 62 | -807 |
| H11 | 0.510 | -2.299 | 2.178 | 31 | -222 | -184 |
| H12 | 1.906 | -1.912 | 1.079 | -1172 | -712 | 17 |
| H13 | 0.964 | -3.477 | 0.863 | 21 | 270 | 195 |
| H14 | -0.638 | -0.057 | 1.529 | -83 | 67 | 634 |
| H15 | 1.782 | 0.139 | 0.133 | 1393 | -1064 | -360 |
| H16 | 1.133 | 1.418 | 1.059 | 40 | 410 | 616 |
| H17 | 1.265 | 2.489 | -1.129 | -75 | 22 | -14 |
| H18 | 0.766 | 0.937 | -1.937 | -182 | 914 | 1003 |
| H19 | -1.310 | 2.334 | -1.706 | -329 | 251 | -414 |
| H20 | -2.425 | 0.800 | 0.207 | 1181 | -61 | -465 |
| H21 | -1.697 | 0.041 | -1.228 | 140 | 176 | 457 |